# Computed conformers of CS[C@@H]1N[C@H]1O (gas phase, atoms numbered as in the SMILES, hydrogens last, from a machine-learned potential, ±0.1 kcal/mol)

conformer  shape                                ΔE (kcal/mol)
1          C1-S2-C3-N4 -77°; N4-C5-O6-H13 10°   0.00
2          C1-S2-C3-N4 146°; N4-C5-O6-H13 6°    1.11
3          C1-S2-C3-N4 -66°; N4-C5-O6-H13 -91°  2.13
4          C1-S2-C3-N4 157°; N4-C5-O6-H13 -88°  3.13